# Tautomeric equilibria, calculated (isolated molecules, 298.15 K, ±1.5 kJ/mol)

tautomer A	tautomer B	ΔH (A to B) (kJ/mol)	ΔG (A to B) (kJ/mol)
[O-][N+](O)=CNCBr	O=[N+]([O-])CNCBr	-37.3	-36.2
OC(O)=NBr	O=C(O)NBr	-35.8	-37.2
CSCOC(O)=CS	CSCOC(=O)CS	-86.7	-89.1
CSCOC(O)C=S	CSCOC(=O)CS	-103.0	-105.7
C=C(O)CC(O)=NCS	CC(=O)CC(=O)NCS	-112.0	-114.9
CC(=O)CC(O)=NCS	CC(=O)CC(=O)NCS	-57.3	-58.4
CC(O)=CC(=O)NCS	CC(=O)CC(=O)NCS	4.7	1.6
CC(=O)C=C(O)NCS	CC(=O)CC(=O)NCS	-26.9	-27.0
COC1CCC(=CO)C1	COC1CCC(C=O)C1	-35.2	-34.3
N=CCC=O	NC=CC=O	-45.1	-40.9
N=CC=CO	NC=CC=O	-24.8	-27.1
N#CCC#CC=CO	N#CCC#CCC=O	-6.5	-9.5
[O-][N+](O)=C=CC1CO1	O=[N+]([O-])C=CC1CO1	-165.5	-161.1